# Bond dissociation enthalpies of NCCF, computed (isolated molecules, 298.15 K, machine-learned potential, ±0.016 eV)

bond: radicals formed | bond dissociation enthalpy (eV)
C-C: [CH2]N + [CH2]F | 3.702
C-N: [NH2] + [CH2]CF | 3.775
C-H: N[CH]CF + [H] | 3.951
C-H: NC[CH]F + [H] | 4.334
N-H: [NH]CCF + [H] | 4.378
C-F: [CH2]CN + [F] | 4.939